## Calculated deprotonation enthalpies (gas phase, 298.15 K, ±0.5 kcal/mol)

### O=[N+]([O-])CCCl

ion formed	atom	deprotonation enthalpy (kcal/mol)
O=[N+]([O-])[CH-]CCl	C	347.7

### N#CC1OC1CCO

ion formed	atom	deprotonation enthalpy (kcal/mol)
N#CC1OC1CC[O-]	O	362.0
N#C[C-]1OC1CCO	C	363.1

### NCC1CCCC(O[N+](=O)[O-])C1

ion formed	atom	deprotonation enthalpy (kcal/mol)
[NH-]CC1CCCC(O[N+](=O)[O-])C1	N	387.1